## Calculated geometry of C#Cc1cc(S(C)(=O)=O)no1, C6H5NO3S (isolated molecules, Å, at the energy minimum)

16
C#Cc1cc(S(C)(=O)=O)no1 C6H5NO3S
C 3.5492 -2.3724 1.4487
C 2.5730 -1.7997 1.0354
C 1.4366 -1.1074 0.5585
C 1.0918 0.2069 0.5764
C -0.1695 0.2036 -0.0654
S -1.1869 1.6160 -0.3770
C -2.5993 0.9211 -1.1581
O -0.4830 2.4348 -1.3135
O -1.5617 2.1429 0.8979
N -0.5496 -0.9916 -0.4333
O 0.4684 -1.8399 -0.0416
H 4.4090 -2.8785 1.8129
H 1.6414 1.0363 0.9787
H -3.0784 0.2254 -0.4767
H -2.2944 0.4317 -2.0775
H -3.2466 1.7708 -1.3653

Rotational constants (GHz): 2.826, 0.535, 0.495